**Conformers of C#CC/C=C/OCC(=C)OC(F)(F)F, calculated (isolated molecules, atoms numbered as in the SMILES, hydrogens last, ±0.1 kcal/mol)**

conformer: shape, ΔE (kcal/mol)
- 1: C2-C3-C4-C5 -120°; C4-C5-O6-C7 0°; C5-O6-C7-C8 -179°; O6-C7-C8-C9 1°; C7-C8-O10-C11 -179°, 0.00
- 2: C2-C3-C4-C5 1°; C4-C5-O6-C7 -1°; C5-O6-C7-C8 -178°; O6-C7-C8-C9 -113°; C7-C8-O10-C11 -175°, 0.39
- 3: C2-C3-C4-C5 -120°; C4-C5-O6-C7 7°; C5-O6-C7-C8 -82°; O6-C7-C8-C9 -6°; C7-C8-O10-C11 176°, 0.47
- 4: C2-C3-C4-C5 121°; C4-C5-O6-C7 -1°; C5-O6-C7-C8 -178°; O6-C7-C8-C9 -114°; C7-C8-O10-C11 -174°, 0.53
- 5: C2-C3-C4-C5 -122°; C4-C5-O6-C7 0°; C5-O6-C7-C8 75°; O6-C7-C8-C9 -131°; C7-C8-O10-C11 -177°, 1.12